## Geometry, calculated (gas phase, Å, at the energy minimum)

23
C8H12O3
H 1.91 -1.61 -1.43
H -1.03 -1.04 -2.16
C -0.03 -0.68 -1.89
H 1.14 2.92 2.98
H 1.25 -3.92 -1.87
O -1.04 0.96 3.99
H -1.14 -1.60 0.13
C 0.55 -3.11 -1.98
H -0.22 1.16 -2.98
H 0.52 -0.16 -3.90
C -0.74 -0.62 0.34
C -0.50 1.59 3.12
O -0.12 0.05 -0.66
H -1.37 -0.62 2.37
O -0.35 1.14 1.85
C 0.46 0.31 -2.92
H -0.46 -3.36 -2.28
H -0.41 3.64 2.58
C -0.87 -0.11 1.57
H -0.02 3.29 4.28
C 0.09 2.95 3.26
H 1.45 0.68 -2.64
C 0.90 -1.85 -1.74

Structure: C=C[C@H](C)O/C=C\OC(C)=O

25
C8H15OP
H 1.63 0.01 -2.69
C -0.26 2.68 0.29
C -1.03 0.75 1.67
H 0.89 -1.93 1.52
H 0.63 2.12 2.11
C 2.27 -0.78 -2.28
H -1.63 0.50 0.79
H -0.47 -1.46 -2.92
H -2.58 1.90 2.61
H -1.01 2.48 -0.46
C -0.13 1.91 1.36
C 0.00 -2.37 -2.54
O -0.27 -0.40 2.06
H -0.76 -3.01 -2.09
H -0.11 -0.01 -0.66
P 1.30 -2.00 -1.29
H 0.45 -2.90 -3.38
H 2.77 -1.29 -3.10
H -2.56 0.19 3.07
H 3.03 -0.32 -1.64
C 0.36 -1.09 1.09
C 0.39 -0.86 -0.23
H 0.38 3.54 0.13
C -1.94 1.05 2.85
H -1.35 1.30 3.73

Structure: C=C[C@H](C)O/C=C/P(C)C

25
C8H15OP
H 0.27 -3.19 2.65
H -1.76 -0.94 2.18
H 1.33 1.25 2.69
C 0.39 -0.54 1.98
H 1.45 1.93 -2.30
H 0.17 -1.25 -2.37
C 0.01 -0.52 -1.59
C -0.79 -1.42 2.26
H 0.25 3.22 -2.08
H 0.80 2.28 -0.69
C 0.48 0.62 2.94
H 0.60 0.26 3.96
C 0.40 -0.84 -0.35
H 1.31 -1.14 2.02
H 0.85 -1.80 -0.11
C -0.69 -2.71 2.58
H -1.46 0.12 -4.14
O 0.28 0.04 0.67
H -0.42 1.22 2.89
H -1.12 1.85 -4.25
H -1.56 -3.30 2.79
C -0.78 0.91 -3.82
H 0.23 0.69 -4.19
P -0.82 1.04 -1.99
C 0.56 2.23 -1.75

Structure: C=C[C@H](C)O/C=C\P(C)C

28
C13H13NO
C 4.47 0.72 -3.06
C -3.75 -1.42 2.14
H -0.87 -0.56 2.32
H -4.27 1.22 -0.14
H 1.46 -0.79 2.16
C 1.81 -0.11 0.14
H 0.27 0.54 -1.22
H -4.20 -2.40 2.26
C -0.37 -0.29 1.40
H 3.58 -0.69 1.21
C 4.07 -0.04 -0.76
C 0.96 -0.41 1.28
H 1.83 1.02 -3.07
C -2.57 0.30 0.78
C -3.18 -1.05 1.00
N 5.20 0.95 -3.93
C 3.19 -0.31 0.27
C 2.20 0.65 -2.13
H -3.14 -1.73 0.15
H -2.73 2.00 -0.52
O -1.18 0.17 0.41
H -3.15 0.46 -1.28
C -3.22 1.04 -0.36
C 1.33 0.38 -1.09
C 3.57 0.44 -1.98
H -2.63 0.88 1.70
H -3.79 -0.75 2.99
H 5.13 -0.20 -0.64

Structure: C=C[C@H](C)O/C=C\c1ccc(C#N)cc1

24
C9H12O3
H 4.57 -0.75 -1.98
H -0.74 1.55 -2.08
H -4.57 0.10 2.74
H -1.49 0.19 -3.08
H 0.21 -1.37 -2.24
C -0.73 0.51 -2.39
C 0.20 -0.33 -1.93
C -2.87 0.33 1.99
C 3.66 -0.76 -1.39
O 1.39 -0.80 0.11
H -0.71 0.97 0.38
H -1.23 -0.53 3.04
O -3.66 0.03 3.05
C -1.41 0.31 2.36
H 1.15 1.10 -0.67
H -1.25 1.21 2.96
H 2.69 0.66 -2.61
O -3.32 0.59 0.90
C -0.51 0.27 1.17
C 1.32 0.08 -1.01
H 0.63 -1.36 1.87
C 2.63 0.02 -1.74
H 3.60 -1.41 -0.53
C 0.47 -0.63 1.09

Structure: C=CC(C=C)O/C=C/CC(=O)O

21
C8H11ClO
C 2.05 2.23 1.39
H 2.96 1.86 1.85
H 1.70 0.48 0.11
H -1.21 0.23 -1.95
O -0.97 0.14 0.71
C 0.70 -0.56 -2.34
C 1.22 1.15 0.80
H 1.55 -1.12 -1.96
C -0.53 -0.88 -0.19
H -0.54 1.77 1.78
Cl 2.60 3.40 0.13
C -2.67 -1.98 0.54
H -3.35 -2.82 0.48
H 0.43 -1.28 0.16
C -0.37 -0.34 -1.58
H -1.30 -2.82 -0.83
H 1.49 2.81 2.12
H 0.77 -0.18 -3.35
C -0.07 1.06 1.11
C -1.55 -1.98 -0.18
H -2.92 -1.16 1.18

Structure: C=CC(C=C)O/C=C/CCl